A distorted molecule, calculated positions (Å) and forces (eV/Å, ±0.009). Atoms in the order of the SMILES, hydrogens last

C/C(=C/O)[Si](C)(C)C

Energy above the relaxed shape: 1.49 eV

atom x y z Fx Fy Fz
C1 -2.36 0.18 0.30 0.01 -0.01 0.04
C2 -1.08 0.06 -0.50 0.09 -0.16 -0.09
C3 -1.16 0.02 -1.83 0.04 0.00 -0.05
O4 -0.05 -0.09 -2.62 -0.05 0.01 0.07
Si5 0.59 -0.03 0.37 -0.74 1.27 1.04
C6 0.28 0.06 2.21 -0.30 0.61 0.14
C7 1.39 -1.62 0.28 0.74 -0.18 -6.60
C8 1.66 1.41 -0.15 0.09 -0.18 -0.09
H9 -3.23 0.22 -0.36 0.02 0.00 -0.01
H10 -2.49 -0.66 0.98 0.00 0.01 0.00
H11 -2.36 1.08 0.91 0.00 0.00 0.01
H12 -2.11 0.07 -2.36 0.01 0.01 0.00
H13 -0.31 -0.10 -3.54 0.00 0.00 -0.04
H14 -0.34 -0.77 2.56 0.00 -0.02 -0.04
H15 1.23 0.01 2.75 0.01 -0.01 -0.05
H16 -0.21 0.99 2.49 -0.04 0.03 0.19
H17 1.59 -1.73 -1.12 -0.64 0.57 3.38
H18 0.83 -2.49 0.28 -0.98 -1.62 0.90
H19 2.40 -1.71 0.45 1.78 -0.29 1.22
H20 1.83 1.39 -1.23 0.02 0.03 -0.02
H21 2.63 1.36 0.35 -0.01 0.00 -0.01
H22 1.19 2.36 0.10 -0.04 -0.06 0.01

Bond to hydrogen, length, relaxed length, force on H away from its neighbour:
C1–H9 1.09 1.09 -0.01
C1–H10 1.09 1.09 -0.01
C1–H11 1.09 1.09 0.01
C3–H12 1.09 1.09 -0.01
O4–H13 0.96 0.96 0.04
C6–H14 1.09 1.09 0.00
C6–H15 1.09 1.09 -0.02
C6–H16 1.09 1.09 0.09
C7–H17 1.42 1.09 -3.47
C7–H18 1.03 1.09 1.89
C7–H19 1.03 1.08 1.98
C8–H20 1.09 1.09 0.02
C8–H21 1.09 1.09 -0.01
C8–H22 1.09 1.09 -0.03